# Deprotonation enthalpies (computed, gas phase, 298.15 K, ±0.5 kcal/mol)

## COCc1ccc2c(n1)NCCCC2NCC(=NO)NN

ion formed,atom,deprotonation enthalpy (kcal/mol)
COCc1ccc2c(n1)NCCCC2NCC(=NO)[N-]N,N,353.7
COCc1ccc2c(n1)NCCCC2NCC(=N[O-])NN,O,357.4
COCc1ccc2c(n1)[N-]CCCC2NCC(=NO)NN,N,360.2
COCc1ccc2c(n1)NCCCC2[N-]CC(=NO)NN,N,367.3
COCc1ccc2c(n1)NCCCC2NCC(=NO)N[NH-],N,377.2

## CC#CC1CCC(=O)N1

ion formed,atom,deprotonation enthalpy (kcal/mol)
CC#CC1CCC(=O)[N-]1,N,359.1
CC#CC1C[CH-]C(=O)N1,C,373.6

## COc1cc(OC(C)=O)ccn1

ion formed,atom,deprotonation enthalpy (kcal/mol)
[CH2-]C(=O)Oc1ccnc(OC)c1,C,356.2